Conformers, calculated (isolated molecules, atoms numbered as in the SMILES, hydrogens last, ±0.004 eV)

C=C[C@H]1C[C@@H]1SC

conformer	shape	ΔE (eV)
1	C1-C2-C3-C4 13°; C4-C5-S6-C7 -145°	0.000
2	C1-C2-C3-C4 18°; C4-C5-S6-C7 74°	0.010
3	C1-C2-C3-C4 -91°; C4-C5-S6-C7 -145°	0.017
4	C1-C2-C3-C4 -92°; C4-C5-S6-C7 74°	0.023
5	C1-C2-C3-C4 -92°; C4-C5-S6-C7 -33°	0.166

17
C=C[C@H]1C[C@@H]1SC conformer 1, 0.000 eV
C -2.755 -0.096 0.064
C -1.579 -0.672 -0.186
C -0.373 0.011 -0.704
C -0.262 1.505 -0.743
C 0.533 0.736 0.273
S 2.288 0.672 0.067
C 2.589 -1.000 0.666
H -2.933 0.951 -0.137
H -3.575 -0.668 0.473
H -1.462 -1.730 0.019
H 0.160 -0.516 -1.485
H 0.283 1.936 -1.569
H -1.087 2.096 -0.376
H 0.177 0.782 1.295
H 2.310 -1.093 1.713
H 3.654 -1.194 0.562
H 2.033 -1.721 0.069

17
C=C[C@H]1C[C@@H]1SC conformer 2, 0.010 eV
C 2.125 0.136 2.114
C 1.061 -0.631 1.876
C -0.140 -0.218 1.115
C -0.129 0.964 0.194
C -0.168 -0.427 -0.382
S -1.666 -1.044 -1.098
C -1.664 -0.111 -2.639
H 2.175 1.160 1.771
H 2.972 -0.245 2.664
H 1.050 -1.647 2.253
H -1.085 -0.418 1.604
H -1.034 1.549 0.128
H 0.792 1.516 0.080
H 0.751 -0.795 -0.820
H -1.650 0.957 -2.436
H -2.581 -0.364 -3.167
H -0.812 -0.383 -3.257

17
C=C[C@H]1C[C@@H]1SC conformer 3, 0.017 eV
C -1.123 -0.709 1.968
C -0.173 -1.343 1.281
C 0.389 -0.908 -0.019
C -0.228 -1.392 -1.308
C -0.346 0.053 -0.908
S 0.569 1.238 -1.854
C 0.995 2.389 -0.535
H -1.489 -1.104 2.904
H -1.556 0.217 1.616
H 0.239 -2.263 1.683
H 1.469 -0.822 -0.049
H -1.124 -1.991 -1.235
H 0.436 -1.632 -2.124
H -1.324 0.379 -0.582
H 1.594 3.181 -0.977
H 1.575 1.885 0.236
H 0.099 2.824 -0.097

17
C=C[C@H]1C[C@@H]1SC conformer 4, 0.023 eV
C 2.593 0.030 -1.188
C 1.476 0.591 -1.650
C 0.233 0.804 -0.874
C -0.856 -0.241 -0.889
C -0.058 0.010 0.365
S -0.811 0.863 1.722
C -1.873 -0.458 2.333
H 3.455 -0.098 -1.827
H 2.678 -0.306 -0.164
H 1.445 0.928 -2.681
H -0.131 1.823 -0.863
H -0.652 -1.159 -1.422
H -1.879 0.102 -0.904
H 0.662 -0.748 0.639
H -1.281 -1.305 2.672
H -2.565 -0.777 1.556
H -2.436 -0.059 3.173

C=C[C@H]1C[C@@H]1c1ccc(C(F)(F)F)cc1

conformer	shape	ΔE (eV)
1	C1-C2-C3-C4 18°; C4-C5-C6-C7 148°; C8-C9-C10-F11 -33°	0.000
2	C1-C2-C3-C4 -91°; C4-C5-C6-C7 -135°; C8-C9-C10-F11 -88°	0.058
3	C1-C2-C3-C4 17°; C4-C5-C6-C7 -137°; C8-C9-C10-F11 -97°	0.058
4	C1-C2-C3-C4 17°; C4-C5-C6-C7 -118°; C8-C9-C10-F11 31°	0.062

C=C[C@H]1C[C@H]1c1ccc(Cl)cc1

conformer	shape	ΔE (eV)
1	C1-C2-C3-C4 147°; C4-C5-C6-C7 137°	0.000
2	C1-C2-C3-C4 16°; C4-C5-C6-C7 -25°	0.057
3	C1-C2-C3-C4 15°; C4-C5-C6-C7 147°	0.059

C=CC[C@H]1C[C@H]1B(O)O

conformer	shape	ΔE (eV)
1	C1-C2-C3-C4 1°; C2-C3-C4-C5 -150°; C5-C6-B7-O8 20°; C6-B7-O8-H19 179°; C6-B7-O9-H20 -2°	0.000
2	C1-C2-C3-C4 117°; C2-C3-C4-C5 -150°; C5-C6-B7-O8 -159°; C6-B7-O8-H19 -3°; C6-B7-O9-H20 -180°	0.002
3	C1-C2-C3-C4 -118°; C2-C3-C4-C5 -149°; C5-C6-B7-O8 -158°; C6-B7-O8-H19 -1°; C6-B7-O9-H20 179°	0.008

C=CC[C@H]1C[C@@H]1B(O)O

conformer	shape	ΔE (eV)
1	C1-C2-C3-C4 120°; C2-C3-C4-C5 85°; C5-C6-B7-O8 -33°; C6-B7-O8-H19 -180°; C6-B7-O9-H20 0°	0.000
2	C1-C2-C3-C4 -118°; C2-C3-C4-C5 85°; C5-C6-B7-O8 149°; C6-B7-O8-H19 0°; C6-B7-O9-H20 -180°	0.012
3	C1-C2-C3-C4 118°; C2-C3-C4-C5 85°; C5-C6-B7-O8 -33°; C6-B7-O8-H19 0°; C6-B7-O9-H20 180°	0.038
4	C1-C2-C3-C4 -121°; C2-C3-C4-C5 -152°; C5-C6-B7-O8 -33°; C6-B7-O8-H19 0°; C6-B7-O9-H20 0°	0.124

C=CC[C@H]1C[C@H]1Br

conformer	shape	ΔE (eV)
1	C1-C2-C3-C4 -117°; C2-C3-C4-C5 -155°	0.000
2	C1-C2-C3-C4 6°; C2-C3-C4-C5 -157°	0.018
3	C1-C2-C3-C4 120°; C2-C3-C4-C5 85°	0.019
4	C1-C2-C3-C4 -4°; C2-C3-C4-C5 85°	0.021
5	C1-C2-C3-C4 -119°; C2-C3-C4-C5 85°	0.030

16
C=CC[C@H]1C[C@H]1Br conformer 1, 0.000 eV
C 0.567 -2.320 1.474
C -0.124 -1.509 0.674
C 0.498 -0.574 -0.317
C 0.197 0.867 0.015
C 0.199 1.916 -1.069
C -1.082 1.526 -0.404
Br -2.406 0.566 -1.396
H 1.648 -2.355 1.437
H 0.072 -2.969 2.182
H -1.207 -1.490 0.733
H 0.122 -0.793 -1.319
H 1.580 -0.721 -0.336
H 0.549 1.179 0.990
H 0.347 1.560 -2.078
H 0.595 2.898 -0.860
H -1.555 2.218 0.273

16
C=CC[C@H]1C[C@H]1Br conformer 2, 0.018 eV
C -0.579 -1.348 1.762
C 0.663 -1.101 1.352
C 1.060 -0.077 0.329
C -0.064 0.801 -0.143
C 0.032 1.489 -1.482
C -0.970 0.400 -1.268
Br -0.748 -1.276 -2.158
H -0.777 -2.112 2.499
H -1.429 -0.809 1.367
H 1.478 -1.682 1.770
H 1.506 -0.589 -0.528
H 1.851 0.553 0.744
H -0.563 1.355 0.643
H 0.892 1.244 -2.089
H -0.338 2.497 -1.590
H -2.015 0.655 -1.209

16
C=CC[C@H]1C[C@H]1Br conformer 3, 0.019 eV
C -2.615 -0.211 1.073
C -1.640 -0.324 0.173
C -0.481 0.617 0.060
C 0.831 -0.105 0.244
C 1.474 -0.791 -0.938
C 2.114 0.413 -0.326
Br 2.172 2.063 -1.291
H -3.429 -0.919 1.115
H -2.624 0.602 1.788
H -1.656 -1.152 -0.529
H -0.576 1.412 0.803
H -0.484 1.095 -0.921
H 0.941 -0.597 1.203
H 0.988 -0.649 -1.893
H 1.966 -1.743 -0.806
H 3.019 0.289 0.245

16
C=CC[C@H]1C[C@H]1Br conformer 4, 0.021 eV
C -0.127 1.429 1.831
C 0.184 0.134 1.861
C 0.073 -0.823 0.710
C -0.524 -0.222 -0.531
C 0.363 0.524 -1.499
C -0.248 -0.781 -1.892
Br 0.854 -2.325 -2.130
H -0.495 1.905 0.933
H -0.014 2.047 2.709
H 0.557 -0.292 2.786
H -0.526 -1.684 1.022
H 1.063 -1.225 0.484
H -1.531 0.158 -0.410
H 1.419 0.520 -1.271
H -0.001 1.417 -1.986
H -1.046 -0.785 -2.616